Reaction energies (calculated, gas phase, 298.15 K, machine-learned potential, ±0.03 eV):

reaction	type	ΔH (eV)	ΔG (eV)	log10 K
O=S(=O)(CC1CC1)NCCO + methane, C = CCNS(=O)(=O)CC1CC1 + methanol, CO	exchange of groups with methane	0.299	0.196	-3.3
O=S(=O)(CC1CC1)NCCO + chlorine, ClCl = O=S(=O)(CC1CC1Cl)NCCO + hydrogen chloride, Cl	chlorination of a saturated carbon	-1.182	-1.155	19.5
O=S(=O)(CC1CC1)NCCO + methane, C = methylcyclopropane, CC1CC1 + CS(=O)(=O)NCCO	exchange of groups with methane	0.174	0.105	-1.8
O=S(=O)(CC1CC1)NCCO + hydrogen, [H][H] = CC(C)CS(=O)(=O)NCCO	opening of the three-membered ring with hydrogen	-1.591	-1.223	20.7
O=S(=O)(CC1CC1)NCCO + chlorine, ClCl = O=S(=O)(CC1CC1)NCC(O)Cl + hydrogen chloride, Cl	chlorination of a saturated carbon	-1.479	-1.422	24.0
O=S(=O)(CC1CC1)NCCO + hydrogen, [H][H] = CCCCS(=O)(=O)NCCO	opening of the three-membered ring with hydrogen	-1.559	-1.244	21.0
O=S(=O)(CC1CC1)NCCO = O=CCNS(=O)(=O)CC1CC1 + hydrogen, [H][H]	loss of hydrogen from the alcohol	0.814	0.440	-7.4
O=S(=O)(CC1CC1)NCCO = C=CNS(=O)(=O)CC1CC1 + water, O	loss of water	0.290	-0.192	3.2
NCC(=O)NCC(N)=O + methane, C = CCNC(=O)CN + formamide, NC=O	exchange of groups with methane	0.439	0.307	-5.2
NCC(=O)NCC(N)=O + methane, C = ethylamine, CCN + NC(=O)CNC=O	exchange of groups with methane	0.488	0.396	-6.7
NCC(=O)NCC(N)=O + chlorine, ClCl = NCC(=O)NC(Cl)C(N)=O + hydrogen chloride, Cl	chlorination of a saturated carbon	-1.196	-1.192	20.1
NCC(=O)NCC(N)=O + water, O = glycine, NCC(=O)O + NCC(N)=O	hydrolysis of the C(=O)-N bond	0.340	0.239	-4.0
NCC(=O)NCC(N)=O + chlorine, ClCl = NC(=O)CNC(=O)C(N)Cl + hydrogen chloride, Cl	chlorination of a saturated carbon	-1.310	-1.280	21.6
NCC(=O)NCC(N)=O + water, O = ammonia, N + NCC(=O)NCC(=O)O	hydrolysis of the C(=O)-N bond	0.132	0.151	-2.6
FC(F)(F)C=Cc1ccccc1 + methane, C = CC=Cc1ccccc1 + fluoroform, FC(F)F	exchange of groups with methane	0.269	0.186	-3.1
FC(F)(F)C=Cc1ccccc1 + hydrogen bromide, Br = FC(F)(F)CC(Br)c1ccccc1	addition of hydrogen bromide to the C=C bond	-0.638	-0.150	2.5
FC(F)(F)C=Cc1ccccc1 + chlorine, ClCl = FC(F)(F)C=Cc1ccccc1Cl + hydrogen chloride, Cl	chlorination of the aromatic ring	-1.228	-1.196	20.2
FC(F)(F)C=Cc1ccccc1 + hydrogen bromide, Br = FC(F)(F)C(Br)Cc1ccccc1	addition of hydrogen bromide to the C=C bond	-0.548	-0.058	1.0
FC(F)(F)C=Cc1ccccc1 + water, O = OC(CC(F)(F)F)c1ccccc1	addition of water to the C=C bond	-0.412	0.099	-1.7
FC(F)(F)C=Cc1ccccc1 + hydrogen, [H][H] = FC(F)(F)CCc1ccccc1	hydrogenation of the C=C bond	-1.290	-0.908	15.3
FC(F)(F)C=Cc1ccccc1 + 1,3-butadiene, C=CC=C = FC(F)(F)C1CC=CCC1c1ccccc1	Diels-Alder reaction with 1,3-butadiene	-1.660	-0.990	16.7
FC(F)(F)C=Cc1ccccc1 + bromine, BrBr = FC(F)(F)C(Br)C(Br)c1ccccc1	addition of bromine to the C=C bond	-0.828	-0.291	4.9
NCC1CC(=O)N(Br)C1 + chlorine, ClCl = NC(Cl)C1CC(=O)N(Br)C1 + hydrogen chloride, Cl	chlorination of a saturated carbon	-1.540	-1.508	25.5
NCC1CC(=O)N(Br)C1 + chlorine, ClCl = NCC1CC(=O)N(Br)C1Cl + hydrogen chloride, Cl	chlorination of a saturated carbon	-1.411	-1.378	23.3
NCC1CC(=O)N(Br)C1 + methane, C = CC1CC(=O)N(Br)C1 + methylamine, CN	exchange of groups with methane	0.214	0.133	-2.2
COCCCN=[N+]=[N-] + methane, C = CCCOC + methyl azide, CN=[N+]=[N-]	exchange of groups with methane	0.258	0.137	-2.3
COCCCN=[N+]=[N-] + chlorine, ClCl = [N-]=[N+]=NCCCOCCl + hydrogen chloride, Cl	chlorination of a saturated carbon	-1.379	-1.362	23.0
COCCCN=[N+]=[N-] + methane, C = CCCN=[N+]=[N-] + dimethyl ether, COC	exchange of groups with methane	0.293	0.206	-3.5
COCCCN=[N+]=[N-] + hydrogen, [H][H] = COCCCN + nitrogen, N#N	reduction of the azide with hydrogen	-3.240	-3.343	56.5
COCCCN=[N+]=[N-] + acetylene, C#C = COCCCn1ccnn1	addition of acetylene to the azide	-2.901	-2.354	39.8
COCCCN=[N+]=[N-] + chlorine, ClCl = COCCC(Cl)N=[N+]=[N-] + hydrogen chloride, Cl	chlorination of a saturated carbon	-1.317	-1.303	22.0
C#CCCOOC + methane, C = propyne, C#CC + CCOOC	exchange of groups with methane	0.081	0.021	-0.4
C#CCCOOC + methane, C = ethylacetylene, C#CCC + COOC	exchange of groups with methane	0.236	0.162	-2.7
C#CCCOOC + chlorine, ClCl = C#CCC(Cl)OOC + hydrogen chloride, Cl	chlorination of a saturated carbon	-1.386	-1.352	22.9
C#CCCOOC + chlorine, ClCl = C#CCCOOCCl + hydrogen chloride, Cl	chlorination of a saturated carbon	-1.361	-1.323	22.4
C#CCCOOC + hydrogen, [H][H] = C=CCCOOC	hydrogenation of the C#C bond to C=C	-1.733	-1.347	22.8
C#CCCOOC + hydrogen, [H][H] = (2-hydroxyethyl)acetylene, C#CCCO + methanol, CO	reduction of the peroxide with hydrogen	-2.959	-3.096	52.3
NC(CC=O)CC(F)(F)F + methylamine, CN = CN=CCC(N)CC(F)(F)F + water, O	imine formation with methylamine	-0.200	-0.124	2.1
NC(CC=O)CC(F)(F)F + hydroxylamine, NO = NC(CC=NO)CC(F)(F)F + water, O	oxime formation	-0.530	-0.472	8.0
NC(CC=O)CC(F)(F)F + hydrogen peroxide, OO = NC(CC(=O)O)CC(F)(F)F + water, O	oxidation of the C(=O)-H group with hydrogen peroxide	-3.853	-3.796	64.2
NC(CC=O)CC(F)(F)F + water, O = NC(CC(O)O)CC(F)(F)F	hydration of the carbonyl group	-0.270	0.222	-3.7
NC(CC=O)CC(F)(F)F + chlorine, ClCl = NC(CC(F)(F)F)C(Cl)C=O + hydrogen chloride, Cl	chlorination of a saturated carbon	-1.178	-1.143	19.3
NC(CC=O)CC(F)(F)F + methanol, CO = COC(O)CC(N)CC(F)(F)F	addition of methanol to the carbonyl group	-0.554	0.028	-0.5
NC(CC=O)CC(F)(F)F + hydrogen cyanide, C#N = N#CC(O)CC(N)CC(F)(F)F	addition of hydrogen cyanide to the carbonyl group	-0.591	-0.078	1.3
NC(CC=O)CC(F)(F)F + hydrogen, [H][H] = NC(CCO)CC(F)(F)F	hydrogenation of the C=O bond	-0.738	-0.347	5.9